Heats of reaction (computed, gas phase, 298.15 K, ±5 kJ/mol):

{"reaction": "CC(C)(C(=O)Oc1ccccc1)C1CCCCC1NN + ClCl → CC(C)(C(=O)Oc1ccccc1)C1CCCCC1(Cl)NN + Cl", "type": "chlorination of a saturated carbon", "delta_h_kj_per_mol": -128}
{"reaction": "CC(C)(C(=O)Oc1ccccc1)C1CCCCC1NN + O[N+](=O)[O-] → CC(C)(C(=O)Oc1ccc([N+](=O)[O-])cc1)C1CCCCC1NN + O", "type": "nitration of the aromatic ring with nitric acid", "delta_h_kj_per_mol": -116}
{"reaction": "CC(C)(C(=O)Oc1ccccc1)C1CCCCC1NN + C → CC(C)C(=O)Oc1ccccc1 + CC1CCCCC1NN", "type": "exchange of groups with methane", "delta_h_kj_per_mol": 19}
{"reaction": "CC(C)(C(=O)Oc1ccccc1)C1CCCCC1NN + ClCl → CC(C)(C(=O)Oc1ccccc1Cl)C1CCCCC1NN + Cl", "type": "chlorination of the aromatic ring", "delta_h_kj_per_mol": -109}
{"reaction": "CC(C)(C(=O)Oc1ccccc1)C1CCCCC1NN + O → CC(C)(C(=O)O)C1CCCCC1NN + Oc1ccccc1", "type": "hydrolysis of the C(=O)-O bond", "delta_h_kj_per_mol": 6}
{"reaction": "CC(C)(C(=O)Oc1ccccc1)C1CCCCC1NN + ClCl → CC(CCl)(C(=O)Oc1ccccc1)C1CCCCC1NN + Cl", "type": "chlorination of a saturated carbon", "delta_h_kj_per_mol": -115}
{"reaction": "CC(C)(C(=O)Oc1ccccc1)C1CCCCC1NN + ClCl → CC(C)(C(=O)Oc1cccc(Cl)c1)C1CCCCC1NN + Cl", "type": "chlorination of the aromatic ring", "delta_h_kj_per_mol": -123}
{"reaction": "CC(C)(C(=O)Oc1ccccc1)C1CCCCC1NN + O[N+](=O)[O-] → CC(C)(C(=O)Oc1ccccc1[N+](=O)[O-])C1CCCCC1NN + O", "type": "nitration of the aromatic ring with nitric acid", "delta_h_kj_per_mol": -118}